# Reaction enthalpies from bond strengths (calculated, isolated molecules, 298.15 K, bond dissociation enthalpies in kJ/mol, ±2 kJ/mol)

Fc1ccc(C2C=CCOO2)cc1 + Cl → Clc1ccc(C2C=CCOO2)cc1 + F
Broken: C-F in Fc1ccc(C2C=CCOO2)cc1 530, Cl-H in Cl 431
Formed: C-Cl in Clc1ccc(C2C=CCOO2)cc1 406, F-H in F 570
ΔH = 961 - 976 = -15 kJ/mol

C#CCOC(=O)C(O)S + F → C#CCOC(=O)C(O)F + S
Broken: C-S in C#CCOC(=O)C(O)S 246, F-H in F 570
Formed: C-F in C#CCOC(=O)C(O)F 427, S-H in S 380
ΔH = 816 - 807 = 9 kJ/mol